# Conformers of COC(O)(O)C[S@](C)=O (computed, isolated molecules, atoms numbered as in the SMILES, hydrogens last, ±0.1 kcal/mol)

conformer: shape | ΔE (kcal/mol)
- 1: C1-O2-C3-O4 58°; O2-C3-O4-H13 77°; O2-C3-O5-H14 136°; O2-C3-C6-S7 -70°; C3-C6-S7-C8 77°; hydrogen bond O4-H···O9 1.75 Å | 0.00
- 2: C1-O2-C3-O4 64°; O2-C3-O4-H13 -131°; O2-C3-O5-H14 -75°; O2-C3-C6-S7 57°; C3-C6-S7-C8 163°; hydrogen bond O5-H···O9 1.81 Å | 0.09
- 3: C1-O2-C3-O4 58°; O2-C3-O4-H13 159°; O2-C3-O5-H14 103°; O2-C3-C6-S7 175°; C3-C6-S7-C8 162°; hydrogen bond O4-H···O9 1.81 Å | 1.19
- 4: C1-O2-C3-O4 63°; O2-C3-O4-H13 -100°; O2-C3-O5-H14 -162°; O2-C3-C6-S7 175°; C3-C6-S7-C8 81°; hydrogen bond O5-H···O9 1.76 Å | 1.37
- 5: C1-O2-C3-O4 164°; O2-C3-O4-H13 -61°; O2-C3-O5-H14 -163°; O2-C3-C6-S7 174°; C3-C6-S7-C8 75°; hydrogen bond O5-H···O9 1.75 Å | 1.52